Computed bond lengths and angles (isolated molecules, atoms numbered as in the SMILES, hydrogens last):

3-cyanomethylpyridine (N#CCc1cccnc1)

bond: length (Å)
N1#C2: 1.156
C2-C3: 1.461
C3-C4: 1.513
C4:C5: 1.388
C5:C6: 1.390
C6:C7: 1.387
C7:N8: 1.337
N8:C9: 1.331
C9:C4: 1.395

angle: value (degrees)
N1-C2-C3: 178.6
C2-C3-C4: 113.2
C3-C4-C5: 123.5
C3-C4-C9: 118.7
C5-C4-C9: 117.9
C4-C5-C6: 118.6
C5-C6-C7: 118.9
C6-C7-N8: 123.4
C7-N8-C9: 117.1
N8-C9-C4: 124.2

N#CCc1cccnc1C(F)F

bond: length (Å)
N1#C2: 1.156
C2-C3: 1.461
C3-C4: 1.515
C4:C5: 1.388
C5:C6: 1.389
C6:C7: 1.385
C7:N8: 1.335
N8:C9: 1.331
C9-C10: 1.504
C10-F11: 1.362
C10-F12: 1.362
C9:C4: 1.400

angle: value (degrees)
N1-C2-C3: 178.5
C2-C3-C4: 112.5
C3-C4-C5: 122.3
C3-C4-C9: 120.8
C5-C4-C9: 117.0
C4-C5-C6: 119.5
C5-C6-C7: 118.8
C6-C7-N8: 122.8
C7-N8-C9: 117.9
N8-C9-C10: 113.5
N8-C9-C4: 124.1
C10-C9-C4: 122.4
C9-C10-F11: 110.8
C9-C10-F12: 110.7

N#CCc1cccnc1CO

bond: length (Å)
N1#C2: 1.156
C2-C3: 1.466
C3-C4: 1.510
C4:C5: 1.385
C5:C6: 1.390
C6:C7: 1.384
C7:N8: 1.337
N8:C9: 1.330
C9-C10: 1.511
C10-O11: 1.399
C9:C4: 1.401

angle: value (degrees)
N1-C2-C3: 179.4
C2-C3-C4: 112.2
C3-C4-C5: 120.8
C3-C4-C9: 121.1
C5-C4-C9: 118.0
C4-C5-C6: 119.5
C5-C6-C7: 118.2
C6-C7-N8: 122.9
C7-N8-C9: 118.8
N8-C9-C10: 115.5
N8-C9-C4: 122.6
C10-C9-C4: 121.9
C9-C10-O11: 112.1

N#CCc1cccnc1S

bond: length (Å)
N1#C2: 1.156
C2-C3: 1.460
C3-C4: 1.510
C4:C5: 1.386
C5:C6: 1.390
C6:C7: 1.385
C7:N8: 1.337
N8:C9: 1.329
C9-S10: 1.765
C9:C4: 1.403

angle: value (degrees)
N1-C2-C3: 178.7
C2-C3-C4: 113.1
C3-C4-C5: 123.4
C3-C4-C9: 119.2
C5-C4-C9: 117.4
C4-C5-C6: 119.4
C5-C6-C7: 118.4
C6-C7-N8: 123.4
C7-N8-C9: 117.5
N8-C9-S10: 117.4
N8-C9-C4: 123.9
S10-C9-C4: 118.7

N#CCc1ncccc1-c1ccco1

bond: length (Å)
N1#C2: 1.156
C2-C3: 1.464
C3-C4: 1.512
C4:N5: 1.334
N5:C6: 1.332
C6:C7: 1.389
C7:C8: 1.383
C8:C9: 1.398
C9-C10: 1.459
C10:C11: 1.364
C11:C12: 1.429
C12:C13: 1.354
C13:O14: 1.358
C9:C4: 1.403
O14:C10: 1.368

angle: value (degrees)
N1-C2-C3: 178.4
C2-C3-C4: 112.2
C3-C4-N5: 114.2
C3-C4-C9: 122.7
N5-C4-C9: 123.1
C4-N5-C6: 118.5
N5-C6-C7: 123.0
C6-C7-C8: 118.4
C7-C8-C9: 119.7
C8-C9-C10: 119.1
C8-C9-C4: 117.3
C10-C9-C4: 123.6
C9-C10-C11: 135.1
C9-C10-O14: 115.2